Bond strengths of C#CC(C)CCN(C)C (calculated, isolated molecules, 298.15 K, machine-learned potential, ±2 kJ/mol)

bond	radicals formed	bond dissociation enthalpy (kJ/mol)
C-H	[C]#CC(C)CCN(C)C + hydrogen atom ([H])	557
C-C	[C]#C + C[CH]CCN(C)C	516
C-H	C#CC([CH2])CCN(C)C + hydrogen atom ([H])	425
C-H	C#CC(C)[CH]CN(C)C + hydrogen atom ([H])	414
C-H	C#CC(C)CCN([CH2])C + hydrogen atom ([H])	388
C-H	C#CC(C)C[CH]N(C)C + hydrogen atom ([H])	383
C-H	C#C[C](C)CCN(C)C + hydrogen atom ([H])	361
C-C	C#CC([CH2])C + [CH2]N(C)C	343
C-N	C#CC(C)C[CH2] + C[N]C	330
C-C	C#C[CH]CCN(C)C + methyl radical ([CH3])	325
C-C	C#C[CH]C + [CH2]CN(C)C	322
C-N	C#CC(C)CC[N]C + methyl radical ([CH3])	321